## Geometry, computed (gas phase, Å, at the energy minimum)

27
C9H10F4O3S
H -1.375 -2.076 -0.738
O 3.024 0.295 -0.818
C -0.821 -0.690 0.840
C -1.280 -1.000 -0.594
H 4.949 0.043 -1.357
H -2.482 0.779 -0.774
C -3.248 -0.619 0.650
F 1.497 2.782 0.207
C 4.305 -0.300 -0.557
C 2.090 0.014 0.084
H -2.102 0.508 2.074
C 0.731 0.614 -0.303
H 4.217 -1.383 -0.564
H -3.671 -1.625 0.656
S 0.038 -0.411 -1.675
C -2.098 -0.497 1.655
O 2.248 -0.659 1.065
C -2.630 -0.298 -0.702
F -4.283 0.244 0.962
F 1.459 2.243 -1.880
H -2.181 -1.210 2.471
H -3.230 -0.632 -1.544
H -0.135 -1.437 1.234
F -0.379 2.627 -0.840
O -0.149 0.571 0.762
C 0.830 2.091 -0.720
H 4.677 0.028 0.410
SMILES: COC(=O)[C@]1(C(F)(F)F)O[C@H]2C[C@@H](F)C[C@H]2S1

37
C11H18F2N2O3S
N 0.052 0.539 -0.803
C -1.003 -1.178 -2.227
C -0.977 1.410 1.594
H 2.350 0.914 0.016
H 2.634 -0.838 -0.055
H -3.051 -3.034 -3.856
H -1.593 -3.600 -2.992
H 3.710 0.672 3.436
H -0.478 -0.584 2.204
H 2.126 -1.330 3.327
O -2.158 -1.620 -2.730
C 0.003 0.258 1.705
C -2.040 -2.787 -3.558
H 3.650 1.698 1.993
O 2.308 -1.361 2.383
C 2.071 -0.052 0.443
H -1.106 1.853 2.584
H 4.463 0.127 1.931
F -1.962 2.321 -1.594
H -0.554 2.168 0.936
H 0.741 0.527 -1.546
C 2.328 -0.010 1.943
N 1.170 0.666 2.511
C 3.618 0.669 2.350
H -2.701 0.873 -2.741
F -0.858 1.443 -3.258
H -1.421 -2.567 -4.424
C -2.357 1.010 1.079
H -2.965 0.611 1.893
H -2.877 1.867 0.661
C -1.765 1.173 -2.276
C 0.559 -0.241 0.329
C -1.196 0.086 -1.363
S -2.424 -0.369 -0.101
H 1.304 1.667 2.426
H 0.329 -1.301 0.215
O 0.069 -1.678 -2.436
SMILES: COC(=O)[C@]1(C(F)F)N[C@H]2C[C@](C)(O)N[C@H]2CCS1

37
C11H18F2N2O3S
H -3.156 -0.507 1.832
C 3.032 1.603 -3.364
O -3.183 -0.619 -1.213
C -1.204 0.030 1.379
O 1.397 -0.193 -2.339
F 3.660 -1.104 0.066
H 2.080 1.874 -3.810
H 1.250 -1.470 -0.055
N 0.958 -0.598 0.368
C 0.492 1.788 2.040
H -3.169 -2.953 1.182
H -4.563 -2.052 0.543
S 1.381 2.105 0.490
C -1.209 -1.618 -0.305
H 3.384 0.673 -3.801
H -1.424 2.142 1.120
H -0.609 0.402 -0.664
H -3.522 0.229 -0.913
H 3.997 0.859 0.238
H -1.053 -1.897 -1.344
C -0.984 1.455 1.845
C 2.004 0.510 -1.578
C -2.665 -1.240 -0.035
C -3.558 -2.411 0.320
F 3.216 0.037 1.872
N -2.604 -0.238 1.031
C 3.257 0.117 0.527
H -0.909 -2.442 0.347
H 0.602 2.728 2.579
C 1.873 0.426 -0.047
H 3.761 2.393 -3.495
O 2.881 1.451 -1.944
H 1.020 1.019 2.599
C -0.459 -0.362 0.103
H -3.624 -3.091 -0.526
H -0.843 -0.653 2.160
H -1.504 1.607 2.795
SMILES: COC(=O)[C@]1(C(F)F)N[C@H]2C[C@](C)(O)N[C@@H]2CCS1

37
C11H18F2N2O3S
C -2.448 -0.163 -0.775
H 1.398 -4.321 -0.629
C 0.199 1.793 0.644
H -2.579 1.268 0.868
O -0.622 -3.913 0.973
S -1.007 2.238 -0.661
H -2.137 -0.124 -1.823
C -1.535 -1.089 -0.004
H 0.198 3.822 1.460
C 3.013 3.502 -1.057
H 0.484 -2.009 1.719
H 0.310 -0.311 -0.789
H -3.286 1.824 -0.646
C -0.202 -3.021 -0.050
C 1.582 1.991 -0.000
N 0.016 0.469 1.160
F 1.016 2.515 2.731
N -1.390 -2.397 -0.646
H -3.463 -0.566 -0.752
H 1.653 -1.908 0.390
C 0.064 2.796 1.792
H -1.948 -1.245 0.998
H 2.987 4.546 -1.343
H -0.053 -4.474 -1.629
H 3.824 3.308 -0.361
F -1.134 2.680 2.397
H -1.230 -2.258 -1.638
C 0.594 -1.893 0.640
C 0.592 -3.767 -1.105
H -1.391 -4.371 0.621
O 1.750 3.248 -0.423
O 2.403 1.120 -0.104
C -2.464 1.254 -0.213
H 1.022 -3.076 -1.830
C -0.093 -0.611 0.185
H 3.124 2.864 -1.929
H 0.754 0.278 1.825
SMILES: COC(=O)[C@]1(C(F)F)N[C@H]2C[C@@](C)(O)N[C@@H]2CCS1

20
C6H9NO3S
H 0.962 -2.298 -2.600
H -0.027 2.003 0.052
C 0.823 1.418 -0.265
H -3.160 0.180 1.150
H 2.573 0.444 0.632
C -0.748 -0.473 0.373
C 1.311 -0.988 -1.120
H 0.713 2.209 -2.459
O -1.105 0.231 1.455
C 1.531 0.671 0.802
H -0.460 -1.778 -1.741
C -2.433 -0.036 1.928
C 0.611 -0.109 -0.105
H -2.571 0.620 2.779
S 1.746 2.106 -1.615
H 1.212 0.828 1.819
O 2.525 -1.028 -1.171
N 0.507 -1.642 -1.991
H -2.523 -1.077 2.223
O -1.486 -1.283 -0.144
SMILES: COC(=O)[C@]1(C(N)=O)C[C@H]1S

42
C11H22BN3O5
O -0.023 -3.498 -0.480
C -0.421 -2.635 -1.237
H -1.631 -2.113 -2.785
C -1.182 1.527 -0.737
O 2.118 -0.708 -1.889
C -2.265 -1.133 0.262
H -1.115 2.614 -0.655
N 0.799 1.152 0.698
C 1.344 0.710 1.980
C 1.449 -1.072 -0.951
H 0.945 2.912 -0.467
C -0.086 -1.137 -1.020
H -0.870 1.561 -2.862
H 3.774 -2.206 -0.562
O -1.522 0.474 2.910
H 0.025 -0.615 -2.947
H -1.993 0.882 3.640
H 2.197 2.678 0.737
C 3.383 -1.566 0.225
H -2.011 3.044 1.142
H -2.804 -0.719 1.112
H 3.777 -0.561 0.097
C -0.796 -0.697 0.286
H -1.523 -3.824 -2.442
C -0.436 1.085 -1.983
H 0.614 1.382 -1.920
H 1.045 -0.307 2.205
H -2.241 1.287 -0.850
H 2.432 0.741 1.922
H -2.338 -2.216 0.335
B -1.464 1.295 1.825
H 0.596 3.214 1.251
H -2.764 -0.821 -0.654
H -0.310 -1.236 1.097
N -1.181 -2.887 -2.328
H 3.638 -1.961 1.202
C 1.132 2.561 0.544
O 1.954 -1.546 0.181
H 1.031 1.353 2.814
O -2.060 2.520 1.942
N -0.567 -0.363 -2.161
C -0.653 0.828 0.523
SMILES: COC(=O)[C@]1(C(N)=O)NCC[C@](B(O)O)(N(C)C)[C@H]1C